# Calculated electron affinities of radicals (gas phase, 298.15 K, machine-learned potential, ±0.02 eV)

radical                     anion                        electron affinity (eV)
[CH2]C(=O)C(=C=O)CC(C)(C)C  [CH2-]C(=O)C(=C=O)CC(C)(C)C  2.119